Binding of pairs of molecules, computed (isolated molecules, best geometry found, against the relaxed molecules far apart, ±0.1 kcal/mol)

pair: energy gained on contact (kcal/mol)
CC(=O)[SiH3] with CSC: 4.6
CNC(=O)CCl with CC(C)=O: 6.6
N=CCO with NC=O: 8.8
COCC(Cl)Cl with OC=O: 8.9
C[C@@H](N)CCO with CC(=O)O: 9.4
F with COC: 10.2
Brc1ccn[nH]1 with O=c1cccc[nH]1: 11.9
C/N=C/P(C)C with F: 13.1